Dissociation curves of N#Cc1ccccc1 and [H][H], C···H, computed (isolated molecules, molecules kept rigid in the shapes that they have in contact, zero with the same shapes far apart, ±0.1 kcal/mol)

distance (Å): interaction energy (kcal/mol)
2.63: -0.3
2.83: -0.7
3.03: -0.8
3.23: -0.8
3.43: -0.7
3.73: -0.5
4.03: -0.4
4.53: -0.2
5.03: -0.1
6.03: 0.0
7.03: 0.0
9.03: 0.0